Calculated effects of one substituent (gas phase, 298.15 K, machine-learned potential, ±0.5 kcal/mol):

**Bond dissociation enthalpy**

| substituent | molecule | product | bond dissociation enthalpy (kcal/mol) |
| --- | --- | --- | --- |
| vinyl | C=CC(C)CBr | C=C[CH]C + [CH2]Br | 74.1 |
| formyl | CC(C=O)CBr | C[CH]C=O + [CH2]Br | 78.5 |
| cyano | CC(C#N)CBr | C[CH]C#N + [CH2]Br | 79.9 |
| azidocarbonyl | CC(CBr)C(=O)N=[N+]=[N-] | C[CH]C(=O)N=[N+]=[N-] + [CH2]Br | 80.4 |
| methoxycarbonyl | COC(=O)C(C)CBr | C[CH]C(=O)OC + [CH2]Br | 82.1 |

**Deprotonation enthalpy**

| substituent | molecule | product | deprotonation enthalpy (kcal/mol) |
| --- | --- | --- | --- |
| carboxymethyl | O=C(O)CC1=CCCS1(=O)=O | O=C(O)CC1=CC[CH-]S1(=O)=O | 355.7 |
| cyano | N#CC1=CCCS1(=O)=O | N#CC1=CC[CH-]S1(=O)=O | 356.3 |
| nitro | O=[N+]([O-])C1=CCCS1(=O)=O | O=[N+]([O-])C1=CC[CH-]S1(=O)=O | 356.7 |
| isopropenyl | C=C(C)C1=CCCS1(=O)=O | C=C(C)C1=CC[CH-]S1(=O)=O | 370.4 |
| tert-butyl | CC(C)(C)C1=CCCS1(=O)=O | CC(C)(C)C1=CC[CH-]S1(=O)=O | 371.3 |

| substituent | molecule | product | deprotonation enthalpy (kcal/mol) |
| --- | --- | --- | --- |
| cyano | N#CCNC(=O)NC[N+](=O)[O-] | N#CC[N-]C(=O)NC[N+](=O)[O-] | 333.0 |
| trifluoromethyl | O=C(NC[N+](=O)[O-])NCC(F)(F)F | O=C([N-]CC(F)(F)F)NC[N+](=O)[O-] | 336.9 |
| acetamido | CC(=O)NCNC(=O)NC[N+](=O)[O-] | CC(=O)NC[N-]C(=O)NC[N+](=O)[O-] | 340.7 |
| methoxycarbonyl | COC(=O)CNC(=O)NC[N+](=O)[O-] | COC(=O)C[N-]C(=O)NC[N+](=O)[O-] | 344.9 |
| H | CNC(=O)NC[N+](=O)[O-] | C[N-]C(=O)NC[N+](=O)[O-] | 349.1 |